Reaction enthalpies from bond strengths, calculated (gas phase, 298.15 K, bond dissociation enthalpies in kcal/mol, machine-learned potential, ±0.5 kcal/mol):

C=CC(N=C=O)B(O)O + Cl (hydrogen chloride) → O=C=NC(Cl)B(O)O + C=C (ethylene); broken C-C in C=CC(N=C=O)B(O)O 86.8, Cl-H in Cl (hydrogen chloride) 103.0; formed C-Cl in O=C=NC(Cl)B(O)O 69.0, C-H in C=C (ethylene) 110.5; ΔH 189.8 - 179.5 = 10.3 kcal/mol

CC(=O)c1ccc(-c2ccccc2)nc1 + OO (hydrogen peroxide) → CC(=O)O (acetic acid) + Oc1ccc(-c2ccccc2)nc1; broken C-C in CC(=O)c1ccc(-c2ccccc2)nc1 98.8, O-O in OO (hydrogen peroxide) 50.1; formed C-O in CC(=O)O (acetic acid) 109.3, C-O in Oc1ccc(-c2ccccc2)nc1 111.1; ΔH 148.9 - 220.4 = -71.5 kcal/mol

CC1COC(C)S1 + F (hydrogen fluoride) → CF (fluoromethane) + CC1COCS1; broken C-C in CC1COC(C)S1 84.2, F-H in F (hydrogen fluoride) 136.3; formed C-F in CF (fluoromethane) 110.3, C-H in CC1COCS1 90.8; ΔH 220.5 - 201.1 = 19.4 kcal/mol